Proton affinities of C=Cc1nc(SC)co1 (calculated, isolated molecules, 298.15 K, ±2 kJ/mol)

| ion formed | atom | proton affinity (kJ/mol) |
| --- | --- | --- |
| C=Cc1[nH+]c(SC)co1 | N | 912.8 |
| C=Cc1nc([SH+]C)co1 | S | 831.4 |